Electron affinities of radicals (computed, gas phase, 298.15 K, ±0.5 kcal/mol)

| radical | anion | electron affinity (kcal/mol) |
| --- | --- | --- |
| N#C[CH]CC[N+](=O)[O-] | N#C[CH-]CC[N+](=O)[O-] | 47.7 |
| C=C(C)C(=O)[CH]C=O | C=C(C)C(=O)[CH-]C=O | 66.9 |